Isomers, calculated (gas phase, 298.15 K, machine-learned potential, ±0.8 kcal/mol)

**C16H20N8**

| isomer | enthalpy above the lowest of these (kcal/mol) |
| --- | --- |
| C[C@H](c1ccncc1)c1ccnc(N[C@H](N(C)C)n2cnnn2)c1 | 0.0 |
| CN(C)[C@]1(C)CN(/C=N/[C@H]2Cc3nnncc3N2)c2cnccc21 | 24.0 |

**C6H8N4O2**

| isomer | enthalpy above the lowest of these (kcal/mol) |
| --- | --- |
| COC(=O)Nc1cnc(N)cn1 | 0.0 |
| CC(=O)Nc1ccn(/C=N\O)n1 | 52.4 |
| NC(=O)n1cnc2c1[C@H](NO)C2 | 75.5 |
| O=[N+]([O-])c1nc2c([nH]1)NCCC2 | 78.8 |
| O=[N+]([O-])[C@H]1CCc2[nH]nnc2C1 | 89.2 |